Weakest bonds of unstable molecules (calculated, gas phase, 298.15 K, ±2 kJ/mol)

molecule                 weakest bond  bond dissociation enthalpy (kJ/mol)
CSC1CCN([N+](=O)[O-])C1  N-N           195
COOC=CCC(C)(C)C          O-O           53